Calculated bonds broken and formed (gas phase, 298.15 K, bond dissociation enthalpies in kcal/mol, machine-learned potential, ±0.5 kcal/mol):

CN(C)c1cncc(CO)c1 + hydrogen sulfide, S -> OCS + 3-dimethylaminopyridine, CN(C)c1cccnc1; broken C-C in CN(C)c1cncc(CO)c1 99.3, S-H in hydrogen sulfide, S 90.9; formed C-S in OCS 72.8, C-H in 3-dimethylaminopyridine, CN(C)c1cccnc1 112.4; ΔH 190.2 - 185.2 = 5.0 kcal/mol